**Bond lengths and angles, computed (gas phase, atoms numbered as in the SMILES, hydrogens last)**

**CC(=O)c1nc2ccc(C(C)(C)C)cc2[nH]1**

bond: length (Å)
C1-C2: 1.497
C2=O3: 1.217
C2-C4: 1.477
C4:N5: 1.313
N5:C6: 1.381
C6:C7: 1.399
C7:C8: 1.379
C8:C9: 1.420
C9-C10: 1.525
C10-C11: 1.526
C10-C12: 1.533
C10-C13: 1.533
C9:C14: 1.386
C14:C15: 1.397
C15:N16: 1.371
N16:C4: 1.365
C15:C6: 1.404
C1-H17: 1.089
C1-H18: 1.085
C1-H19: 1.089
C7-H20: 1.080
C8-H21: 1.081
C11-H22: 1.090
C11-H23: 1.090
C11-H24: 1.090
C12-H25: 1.089
C12-H26: 1.091
C12-H27: 1.090
C13-H28: 1.091
C13-H29: 1.089
C13-H30: 1.090
C14-H31: 1.079
N16-H32: 1.005

angle: value (degrees)
C1-C2-O3: 123.9
C1-C2-C4: 117.2
O3-C2-C4: 118.9
C2-C4-N5: 126.5
C2-C4-N16: 120.0
N5-C4-N16: 113.6
C4-N5-C6: 104.2
N5-C6-C7: 130.2
N5-C6-C15: 110.5
C7-C6-C15: 119.3
C6-C7-C8: 117.8
C7-C8-C9: 123.0
C8-C9-C10: 118.7
C8-C9-C14: 119.3

**C=CCCC(=C=O)c1ccc(C(F)(F)F)cc1**

bond: length (Å)
C1=C2: 1.332
C2-C3: 1.496
C3-C4: 1.536
C4-C5: 1.513
C5=C6: 1.322
C6=O7: 1.161
C5-C8: 1.467
C8:C9: 1.402
C9:C10: 1.384
C10:C11: 1.392
C11-C12: 1.497
C12-F13: 1.339
C12-F14: 1.343
C12-F15: 1.337
C11:C16: 1.388
C16:C17: 1.389
C17:C8: 1.399
C1-H18: 1.082
C1-H19: 1.080
C2-H20: 1.086
C3-H21: 1.091
C3-H22: 1.093
C4-H23: 1.092
C4-H24: 1.091
C9-H25: 1.083
C10-H26: 1.080
C16-H27: 1.080
C17-H28: 1.080

angle: value (degrees)
C1-C2-C3: 124.3
C2-C3-C4: 111.9
C3-C4-C5: 112.6
C4-C5-C6: 117.6
C4-C5-C8: 123.0
C6-C5-C8: 119.3
C5-C6-O7: 179.0
C5-C8-C9: 121.5
C5-C8-C17: 120.4
C9-C8-C17: 118.1
C8-C9-C10: 121.1
C9-C10-C11: 119.9
C10-C11-C12: 120.3
C10-C11-C16: 119.8

**CC(=O)[C@@]1(O)CN[C@@]2(C)OC[C@]21C(=O)O[C@@H]1CCCc2ncoc21**

bond: length (Å)
C1-C2: 1.502
C2=O3: 1.213
C2-C4: 1.530
C4-O5: 1.414
C4-C6: 1.537
C6-N7: 1.460
N7-C8: 1.432
C8-C9: 1.503
C8-O10: 1.436
O10-C11: 1.440
C11-C12: 1.536
C12-C13: 1.499
C13=O14: 1.215
C13-O15: 1.336
O15-C16: 1.456
C16-C17: 1.525
C17-C18: 1.531
C18-C19: 1.533
C19-C20: 1.487
C20:N21: 1.391
N21:C22: 1.291
C22:O23: 1.352
O23:C24: 1.369
C12-C4: 1.542
C24-C16: 1.476
C12-C8: 1.601
C24:C20: 1.349
C1-H25: 1.085
C1-H26: 1.089
C1-H27: 1.091
O5-H28: 0.967
C6-H29: 1.087
C6-H30: 1.087
N7-H31: 1.013
C9-H32: 1.091
C9-H33: 1.089
C9-H34: 1.087
C11-H35: 1.087
C11-H36: 1.087
C16-H37: 1.087
C17-H38: 1.092
C17-H39: 1.089
C18-H40: 1.089
C18-H41: 1.092
C19-H42: 1.089
C19-H43: 1.093
C22-H44: 1.075

angle: value (degrees)
C1-C2-O3: 122.4
C1-C2-C4: 117.5
O3-C2-C4: 120.1
C2-C4-O5: 112.0
C2-C4-C6: 113.2
C2-C4-C12: 112.7
O5-C4-C6: 105.6
O5-C4-C12: 111.2
C6-C4-C12: 101.4
C4-C6-N7: 104.8
C6-N7-C8: 106.3
N7-C8-C9: 112.8
N7-C8-O10: 110.5
N7-C8-C12: 107.2